Bond dissociation enthalpies (computed, gas phase, 298.15 K, some bonds left out, from a machine-learned potential, ±2 kJ/mol)

**C[Si](C)(C)C(O)C=CC(=O)Br**

bond: radicals formed | bond dissociation enthalpy (kJ/mol)
- C-Si: [CH3] + C[Si](C)C(O)C=CC(=O)Br | 392
- C-Si: C[Si](C)C + O=C(Br)C=C[CH]O | 258
- C-O: C[Si](C)(C)[CH]C=CC(=O)Br + [OH] | 317
- C-C: C[Si](C)(C)[CH]O + [CH]=CC(=O)Br | 409
- C-Br: C[Si](C)(C)C(O)C=C[C]=O + [Br] | 296
- C-H: [CH2][Si](C)(C)C(O)C=CC(=O)Br + [H] | 425
- C-H: C[Si](C)(C)[C](O)C=CC(=O)Br + [H] | 296
- O-H: C[Si](C)(C)C([O])C=CC(=O)Br + [H] | 394
- C-H: C[Si](C)(C)C(O)[C]=CC(=O)Br + [H] | 452
- C-H: C[Si](C)(C)C(O)C=[C]C(=O)Br + [H] | 469

**C[Si](C)(C)C(O)C=CC=O**

- C-Si: [CH3] + C[Si](C)C(O)C=CC=O | 391
- C-Si: C[Si](C)C + O=CC=C[CH]O | 243
- C-O: C[Si](C)(C)[CH]C=CC=O + [OH] | 320
- C-C: C[Si](C)(C)[CH]O + [CH]=CC=O | 403
- C-C: [CH]=CC(O)[Si](C)(C)C + [CH]=O | 415
- C-H: [CH2][Si](C)(C)C(O)C=CC=O + [H] | 423
- C-H: C[Si](C)(C)[C](O)C=CC=O + [H] | 283
- O-H: C[Si](C)(C)C([O])C=CC=O + [H] | 395
- C-H: C[Si](C)(C)C(O)[C]=CC=O + [H] | 448
- C-H: C[Si](C)(C)C(O)C=[C]C=O + [H] | 465
- C-H: C[Si](C)(C)C(O)C=C[C]=O + [H] | 382

**Cc1ccc(C(=O)C=CCO)cc1**

- C-C: [CH3] + O=C(C=CCO)c1cc[c]cc1 | 435
- C-C: Cc1cc[c]cc1 + O=[C]C=CCO | 410
- C-C: Cc1ccc([C]=O)cc1 + [CH]=CCO | 402
- C-C: [CH]=CC(=O)c1ccc(C)cc1 + [CH2]O | 414
- C-O: [CH2]C=CC(=O)c1ccc(C)cc1 + [OH] | 319
- C-H: [CH2]c1ccc(C(=O)C=CCO)cc1 + [H] | 372
- C-H: Cc1[c]cc(C(=O)C=CCO)cc1 + [H] | 472
- C-H: Cc1c[c]c(C(=O)C=CCO)cc1 + [H] | 466
- C-H: Cc1ccc(C(=O)[C]=CCO)cc1 + [H] | 448
- C-H: Cc1ccc(C(=O)C=[C]CO)cc1 + [H] | 445
- C-H: Cc1ccc(C(=O)C=C[CH]O)cc1 + [H] | 280
- O-H: Cc1ccc(C(=O)C=CC[O])cc1 + [H] | 441